Distorted molecules, calculated positions (Å) and forces (eV/Å, ±0.009). Atoms in the order of the SMILES, hydrogens last

**C=C(C#N)CO/C=C\c1ccc(C)cc1**

Energy above the relaxed shape: 7.569 eV

{"atoms": ["C", "C", "C", "N", "C", "O", "C", "C", "C", "C", "C", "C", "C", "C", "C", "H", "H", "H", "H", "H", "H", "H", "H", "H", "H", "H", "H", "H"],
 "positions": [[-0.489, -1.173, 2.645], [0.056, -2.326, 2.798], [-0.038, -3.213, 3.824], [-0.022, -4.144, 4.779], [0.73, -2.914, 1.486], [0.715, -2.245, 0.379], [-0.498, -2.078, -0.319], [-1.123, -1.199, -1.006], [-0.456, 0.13, -1.229], [-1.307, 1.071, -1.874], [-0.958, 2.37, -2.172], [0.445, 2.86, -1.727], [0.9, 4.113, -1.819], [1.266, 1.833, -0.908], [0.83, 0.438, -0.716], [-0.976, -0.833, 3.682], [-0.512, -0.551, 1.812], [0.104, -3.98, 1.26], [1.78, -3.143, 1.81], [-1.064, -3.247, -0.076], [-2.037, -1.312, -1.672], [-2.225, 0.771, -2.292], [-1.461, 3.178, -2.706], [1.334, 4.222, -2.78], [1.656, 4.611, -1.174], [-0.002, 4.839, -1.882], [2.155, 2.24, -0.54], [1.325, 0.033, -0.152]],
 "forces": [[-2.849, 2.798, 5.496], [1.82, -1.663, -4.98], [0.173, -8.805, 9.918], [-0.171, 7.615, -7.869], [-1.147, -5.605, 3.918], [-0.398, 4.887, -4.128], [-1.0, -9.117, 3.919], [0.247, 4.042, -2.816], [-0.581, -0.31, 0.512], [1.51, 0.734, -0.505], [5.182, 2.003, 1.39], [-2.882, -10.84, 3.69], [0.066, 7.969, -1.155], [-4.526, 0.132, -3.175], [-9.522, 12.215, -10.999], [0.702, -0.034, -2.691], [0.167, 0.753, -1.252], [1.662, 2.155, 0.89], [-0.847, -0.013, -0.801], [1.205, 3.353, -1.054], [1.197, -0.589, 1.591], [-1.065, -0.743, -0.022], [-0.671, -0.779, 0.102], [0.623, 0.418, -1.34], [-0.604, -1.071, 0.273], [1.424, -0.791, 0.232], [1.343, 0.115, 0.727], [8.94, -8.828, 10.128]]}

**COC(=O)[C@@H]1C=C[C@@H](Br)C=C1**

Energy above the relaxed shape: 9.289 eV

{"atoms": ["C", "O", "C", "O", "C", "C", "C", "C", "Br", "C", "C", "H", "H", "H", "H", "H", "H", "H", "H", "H"],
 "positions": [[-3.062, -0.817, 1.485], [-1.959, -0.498, 1.318], [-1.214, -0.697, 0.397], [-1.669, -1.572, -0.597], [0.373, -0.312, 0.266], [0.553, 1.103, 0.481], [1.121, 1.837, -0.335], [2.177, 1.35, -1.205], [4.008, 1.481, -0.733], [1.845, -0.247, -1.527], [1.063, -0.903, -0.605], [-3.69, -0.378, 0.66], [-3.351, -2.004, 1.317], [-3.832, -0.274, 2.315], [0.788, -0.919, 1.071], [-0.128, 1.476, 1.373], [1.469, 2.904, -0.047], [2.072, 2.11, -2.097], [2.264, -0.696, -2.609], [0.923, -2.112, -0.955]],
 "forces": [[-20.418, -4.937, 0.682], [13.494, 7.036, 5.048], [2.75, -7.495, -11.757], [2.284, 4.65, 4.748], [-7.389, 2.545, 10.142], [-6.232, -2.226, 6.507], [6.483, 6.752, -1.014], [-2.094, -2.001, -4.881], [0.547, 0.251, 0.723], [0.962, 1.42, -1.729], [6.22, -7.652, -14.118], [0.096, -0.682, -0.152], [1.01, 2.711, 0.946], [3.127, -1.662, -0.943], [-0.488, 0.465, 2.073], [1.608, -0.339, -1.899], [-1.714, -1.217, -0.419], [0.586, -2.122, 0.912], [-0.871, 0.998, 3.571], [0.038, 3.506, 1.56]]}

**CO[C@](O)(CN(C)C)C(F)(F)F**

Energy above the relaxed shape: 9.445 eV

{"atoms": ["C", "O", "C", "O", "C", "N", "C", "C", "C", "F", "F", "F", "H", "H", "H", "H", "H", "H", "H", "H", "H", "H", "H", "H"],
 "positions": [[0.271, 2.444, -1.595], [-0.045, 1.574, -0.469], [0.674, 0.432, -0.05], [1.161, -0.277, -1.438], [0.239, -0.192, 0.87], [-0.861, -1.003, 0.219], [-0.943, -2.439, 1.015], [-2.114, -0.695, 0.028], [2.01, 0.993, 0.271], [2.814, -0.12, 1.052], [1.929, 1.879, 1.558], [2.865, 1.677, -0.57], [0.984, 3.103, -1.223], [0.704, 1.812, -2.469], [-0.609, 2.88, -1.843], [0.444, -1.03, -1.237], [0.739, -0.999, 1.433], [-0.518, 0.219, 1.518], [0.122, -3.09, 0.826], [-1.325, -3.115, 0.135], [-1.493, -2.456, 1.876], [-2.643, -0.413, 0.972], [-2.741, -1.348, -0.625], [-1.941, 0.211, -0.615]],
 "forces": [[2.805, -4.559, -0.453], [-1.945, -0.563, 0.739], [11.159, 13.417, -18.384], [-3.455, -1.843, 3.889], [-11.733, -12.386, 13.9], [5.613, -9.533, 1.785], [4.378, -1.64, -8.041], [-4.855, 4.966, -1.88], [6.317, 1.185, 6.12], [-1.553, 2.573, -3.045], [-0.382, -1.682, -3.931], [-2.713, -2.22, 1.942], [1.166, 1.454, 0.152], [-0.809, 1.202, 1.518], [-2.517, 1.28, -0.706], [1.762, 1.538, -1.176], [0.711, 1.311, -0.653], [1.143, 1.93, 1.169], [-2.143, 2.377, 1.934], [-0.766, 1.325, 1.942], [-1.039, -0.034, 2.324], [-0.36, -0.079, -0.54], [0.779, -0.068, 0.825], [-1.563, 0.053, 0.571]]}

**CN(C)[C@H]1CC[C@@H](N)C1**

Energy above the relaxed shape: 1.973 eV

{"atoms": ["C", "N", "C", "C", "C", "C", "C", "N", "C", "H", "H", "H", "H", "H", "H", "H", "H", "H", "H", "H", "H", "H", "H", "H", "H"],
 "positions": [[-0.154, -2.374, -1.358], [0.282, -1.631, -0.186], [1.568, -2.111, -0.175], [0.127, -0.199, -0.414], [-1.354, 0.205, -0.615], [-1.549, 1.526, 0.151], [-0.141, 1.991, 0.521], [-0.158, 2.955, 1.61], [0.594, 0.67, 0.75], [-1.203, -2.179, -1.563], [0.43, -2.109, -2.254], [-0.034, -3.441, -1.175], [2.345, -1.66, -0.712], [1.989, -1.488, 1.021], [1.753, -3.045, 0.228], [0.703, 0.091, -1.312], [-1.993, -0.578, -0.211], [-1.593, 0.312, -1.673], [-2.1, 1.349, 1.077], [-2.097, 2.28, -0.409], [0.306, 2.491, -0.342], [-0.523, 2.518, 2.448], [0.782, 3.261, 1.828], [1.676, 0.795, 0.797], [0.253, 0.225, 1.69]],
 "forces": [[-1.772, -0.001, -0.783], [-2.048, -0.747, -1.867], [3.459, 4.355, 7.475], [0.316, 0.127, -0.002], [0.006, -0.073, 0.006], [0.025, -0.006, 0.02], [-0.037, 0.003, -0.009], [0.01, -0.008, -0.018], [0.088, -0.051, 0.046], [-0.141, -0.088, -0.185], [-0.045, 0.018, 0.039], [-0.059, 0.049, -0.007], [0.814, 0.297, -1.943], [-0.443, -1.574, -2.66], [-0.131, -2.22, -0.149], [-0.028, -0.029, 0.024], [-0.014, -0.006, 0.003], [0.009, -0.018, 0.02], [0.002, -0.003, 0.0], [0.001, -0.011, -0.01], [0.004, 0.001, -0.011], [-0.002, -0.005, 0.003], [-0.005, -0.001, 0.003], [-0.025, -0.013, 0.017], [0.018, 0.002, -0.011]]}